## Computed addition of hydrogen cyanide to the carbonyl group with C#N by substituent (isolated molecules, 298.15 K, from a machine-learned potential, ±0.7 kcal/mol)

{"substituent": "dimethylamino", "molecule": "COCC(=O)CN(C)C", "product": "COCC(O)(C#N)CN(C)C", "reaction_enthalpy_kcal_per_mol": -15.4}
{"substituent": "acetamido", "molecule": "COCC(=O)CNC(C)=O", "product": "COCC(O)(C#N)CNC(C)=O", "reaction_enthalpy_kcal_per_mol": -15.1}
{"substituent": "oxiranyl", "molecule": "COCC(=O)CC1CO1", "product": "COCC(O)(C#N)CC1CO1", "reaction_enthalpy_kcal_per_mol": -14.6}
{"substituent": "mercapto", "molecule": "COCC(=O)CS", "product": "COCC(O)(C#N)CS", "reaction_enthalpy_kcal_per_mol": -14.2}
{"substituent": "ethynyl", "molecule": "C#CCC(=O)COC", "product": "C#CCC(O)(C#N)COC", "reaction_enthalpy_kcal_per_mol": -14.1}
{"substituent": "vinyl", "molecule": "C=CCC(=O)COC", "product": "C=CCC(O)(C#N)COC", "reaction_enthalpy_kcal_per_mol": -14.1}
{"substituent": "methoxycarbonyl", "molecule": "COCC(=O)CC(=O)OC", "product": "COCC(O)(C#N)CC(=O)OC", "reaction_enthalpy_kcal_per_mol": -14.1}
{"substituent": "acetoxy", "molecule": "COCC(=O)COC(C)=O", "product": "COCC(O)(C#N)COC(C)=O", "reaction_enthalpy_kcal_per_mol": -13.7}
{"substituent": "phenyl", "molecule": "COCC(=O)Cc1ccccc1", "product": "COCC(O)(C#N)Cc1ccccc1", "reaction_enthalpy_kcal_per_mol": -13.6}
{"substituent": "benzyl", "molecule": "COCC(=O)CCc1ccccc1", "product": "COCC(O)(C#N)CCc1ccccc1", "reaction_enthalpy_kcal_per_mol": -13.0}
{"substituent": "nitro", "molecule": "COCC(=O)C[N+](=O)[O-]", "product": "COCC(O)(C#N)C[N+](=O)[O-]", "reaction_enthalpy_kcal_per_mol": -13.0}
{"substituent": "hydroxymethyl", "molecule": "COCC(=O)CCO", "product": "COCC(O)(C#N)CCO", "reaction_enthalpy_kcal_per_mol": -12.8}